Vibrations of CS(=O)(=O)[C@@]1(Cl)CC[C@H]2OCC[C@@]21CCO, C10H17ClO4S, calculated (gas phase, harmonic)

Harmonic vibrations (cm^-1): 71, 99, 128, 147, 154, 165, 191, 212, 218, 225, 235, 266, 276, 287, 311, 348, 359, 389, 407, 449, 501, 521, 555, 565, 602, 607, 672, 712, 739, 773, 816, 828, 850, 901, 933, 946, 956, 970, 984, 986, 998, 1017, 1038, 1044, 1086, 1119, 1124, 1157, 1173, 1178, 1195, 1203, 1236, 1259, 1260, 1269, 1289, 1306, 1322, 1343, 1352, 1360, 1374, 1380, 1405, 1412, 1445, 1456, 1460, 1475, 1482, 1492, 1508, 1519, 1525, 1542, 3013, 3019, 3055, 3057, 3061, 3077, 3087, 3087, 3089, 3103, 3127, 3133, 3146, 3150, 3161, 3196, 3749
Zero-point energy: 720.6 kJ/mol
Entropy at 298.15 K (vibrations below 60 cm^-1 counted as 60): 508.3 J/(mol K)
Rotational constants (GHz): 0.628, 0.445, 0.354